Vibrations, calculated (gas phase, harmonic)

CNC[C@@](C)(C(=O)O[C@@H]1C[C@@H]2NCCC[C@H]2N1)c1noc(Cl)n1, C14H22ClN5O3

Harmonic vibrations (cm^-1): 15, 19, 42, 51, 57, 71, 93, 112, 132, 149, 171, 174, 191, 218, 228, 237, 239, 272, 281, 306, 307, 335, 358, 370, 383, 395, 429, 463, 480, 501, 528, 545, 563, 598, 618, 670, 692, 729, 740, 774, 782, 801, 834, 852, 864, 888, 904, 921, 930, 936, 960, 978, 986, 1009, 1010, 1016, 1026, 1030, 1067, 1091, 1114, 1120, 1128, 1135, 1144, 1154, 1171, 1173, 1191, 1196, 1204, 1227, 1240, 1248, 1254, 1280, 1283, 1296, 1304, 1332, 1335, 1350, 1363, 1377, 1383, 1386, 1391, 1401, 1407, 1418, 1427, 1460, 1466, 1477, 1488, 1493, 1498, 1499, 1500, 1502, 1508, 1510, 1516, 1528, 1543, 1594, 1783, 2888, 2940, 2974, 2976, 3011, 3022, 3043, 3049, 3062, 3072, 3085, 3086, 3088, 3095, 3111, 3124, 3130, 3134, 3152, 3524, 3530, 3544
Zero-point energy: 986 kJ/mol
Entropy at 298.15 K (vibrations below 60 cm^-1 counted as 60): 644.4 J/(mol K)
Rotational constants (GHz): 0.600, 0.102, 0.099

CNC[C@@](C)(C(=O)O[C@H]1C[C@@H]2NCCC[C@@H]2N1)c1noc(Cl)n1, C14H22ClN5O3

Harmonic vibrations (cm^-1): 15, 20, 42, 51, 60, 66, 80, 102, 128, 140, 168, 172, 188, 221, 226, 236, 241, 271, 278, 288, 297, 340, 352, 360, 385, 396, 422, 453, 490, 517, 522, 549, 602, 630, 690, 692, 740, 763, 772, 780, 795, 808, 813, 840, 862, 884, 890, 907, 922, 930, 943, 961, 976, 984, 988, 1012, 1016, 1019, 1028, 1062, 1096, 1104, 1119, 1130, 1136, 1152, 1160, 1167, 1193, 1196, 1207, 1226, 1231, 1251, 1270, 1278, 1287, 1293, 1309, 1328, 1330, 1365, 1371, 1379, 1385, 1387, 1388, 1393, 1401, 1414, 1416, 1449, 1460, 1484, 1488, 1491, 1494, 1498, 1500, 1502, 1508, 1516, 1519, 1530, 1544, 1594, 1775, 2967, 2968, 2975, 3021, 3025, 3036, 3050, 3060, 3066, 3074, 3077, 3082, 3082, 3090, 3127, 3131, 3132, 3139, 3151, 3493, 3530, 3571
Zero-point energy: 987 kJ/mol
Entropy at 298.15 K (vibrations below 60 cm^-1 counted as 60): 647.3 J/(mol K)
Rotational constants (GHz): 0.302, 0.167, 0.128

O=C1NC(=O)[C@@H](c2ccncc2)[C@@H]1CO, C10H10N2O3

Harmonic vibrations (cm^-1): 29, 37, 75, 91, 130, 138, 204, 234, 271, 291, 382, 389, 418, 447, 519, 574, 589, 619, 642, 663, 677, 697, 756, 759, 822, 839, 882, 901, 945, 950, 980, 1004, 1009, 1017, 1093, 1099, 1110, 1120, 1182, 1198, 1222, 1243, 1246, 1264, 1290, 1338, 1350, 1362, 1378, 1387, 1408, 1416, 1448, 1506, 1534, 1611, 1649, 1800, 1844, 3040, 3050, 3060, 3113, 3172, 3175, 3189, 3194, 3620, 3828
Zero-point energy: 512 kJ/mol
Entropy at 298.15 K (vibrations below 60 cm^-1 counted as 60): 472.0 J/(mol K)
Rotational constants (GHz): 1.073, 0.423, 0.348

O=C1NC(=O)[C@@H](c2ccncc2)[C@H]1CO, C10H10N2O3

Harmonic vibrations (cm^-1): 22, 30, 73, 122, 139, 153, 198, 244, 280, 337, 362, 381, 421, 511, 531, 539, 578, 636, 654, 675, 700, 720, 748, 770, 804, 837, 866, 881, 933, 980, 1005, 1006, 1011, 1043, 1093, 1094, 1111, 1132, 1197, 1218, 1227, 1239, 1246, 1258, 1279, 1324, 1339, 1366, 1376, 1380, 1394, 1448, 1452, 1519, 1532, 1612, 1646, 1793, 1843, 3028, 3057, 3100, 3105, 3172, 3175, 3188, 3194, 3619, 3769
Zero-point energy: 513 kJ/mol
Entropy at 298.15 K (vibrations below 60 cm^-1 counted as 60): 466.3 J/(mol K)
Rotational constants (GHz): 0.911, 0.485, 0.382

O[C@@H](CC[C@H](c1ccncc1)c1nnon1)c1cnnnc1, C13H13N7O2

Harmonic vibrations (cm^-1): 20, 28, 30, 37, 52, 67, 95, 105, 124, 144, 218, 233, 242, 272, 286, 340, 367, 367, 381, 387, 453, 480, 519, 527, 560, 615, 657, 663, 673, 674, 698, 717, 755, 773, 788, 809, 831, 858, 883, 902, 922, 948, 954, 956, 982, 991, 1000, 1006, 1009, 1046, 1062, 1071, 1091, 1092, 1095, 1101, 1113, 1135, 1188, 1198, 1215, 1238, 1246, 1254, 1267, 1271, 1278, 1301, 1351, 1362, 1385, 1388, 1390, 1398, 1405, 1447, 1450, 1470, 1478, 1497, 1530, 1575, 1592, 1614, 1623, 1644, 2998, 3030, 3049, 3058, 3085, 3101, 3167, 3173, 3176, 3189, 3193, 3224, 3767
Zero-point energy: 697 kJ/mol
Entropy at 298.15 K (vibrations below 60 cm^-1 counted as 60): 587.6 J/(mol K)
Rotational constants (GHz): 0.579, 0.136, 0.124

COc1ccc2ccoc2c1, C9H8O2

Harmonic vibrations (cm^-1): 87, 154, 218, 241, 258, 354, 376, 442, 464, 529, 594, 601, 640, 738, 754, 768, 813, 826, 838, 868, 910, 959, 962, 1055, 1070, 1124, 1148, 1183, 1191, 1213, 1238, 1287, 1321, 1346, 1392, 1472, 1481, 1506, 1518, 1534, 1576, 1639, 1672, 3020, 3088, 3159, 3193, 3211, 3236, 3260, 3289
Zero-point energy: 394 kJ/mol
Entropy at 298.15 K (vibrations below 60 cm^-1 counted as 60): 379.2 J/(mol K)
Rotational constants (GHz): 2.801, 0.786, 0.616